Calculated positions (Å) and forces (eV/Å, ±0.009), a distorted molecule. Atoms in the order of the SMILES, hydrogens last

**OC/C=C/C=C\C=C/Oc1ccccc1**

Energy above the relaxed shape: 2.071 eV

atom x y z Fx Fy Fz
O1 4.547 4.571 1.952 1.167 -3.161 1.754
C2 3.540 4.520 0.963 0.083 -0.701 -0.338
C3 2.290 3.888 1.458 -0.260 -2.722 -2.468
C4 1.719 2.753 0.857 2.406 3.902 1.619
C5 0.537 2.214 1.353 -1.168 -1.981 -0.954
C6 -0.053 1.137 0.778 0.386 -0.303 -0.401
C7 0.380 0.331 -0.347 5.803 5.841 0.913
C8 -0.246 -0.552 -0.987 -2.552 -5.063 -1.950
O9 -1.422 -1.014 -0.523 -2.316 0.742 0.370
C10 -1.986 -2.245 -0.845 9.831 0.968 1.072
C11 -3.236 -2.384 -0.924 -8.193 -0.282 -0.641
C12 -3.819 -3.641 -1.102 0.009 -3.440 -0.571
C13 -3.007 -4.816 -1.152 1.827 1.595 -0.040
C14 -1.572 -4.604 -1.005 0.272 -0.045 -0.215
C15 -1.025 -3.300 -0.855 -3.381 -2.394 -0.565
H16 4.726 3.609 2.339 -0.753 3.085 -1.419
H17 3.894 3.965 0.049 -0.297 0.836 0.610
H18 3.355 5.576 0.810 -0.011 0.132 -0.719
H19 1.817 4.353 2.262 -0.729 0.537 1.341
H20 2.206 2.388 -0.020 0.135 -0.445 -0.340
H21 0.033 2.625 2.192 -0.093 0.536 0.555
H22 -0.965 0.803 1.151 -1.457 -0.376 0.889
H23 1.386 0.650 -0.863 -1.950 -0.717 1.081
H24 0.145 -1.143 -1.791 0.305 0.170 -0.543
H25 -3.941 -1.544 -0.883 0.677 -0.144 0.050
H26 -4.898 -3.876 -1.270 0.910 1.029 0.324
H27 -3.338 -5.836 -1.400 -0.219 0.800 0.382
H28 -0.824 -5.459 -1.031 -1.305 0.996 0.033
H29 0.017 -3.223 -0.731 0.871 0.604 0.169

Bond to hydrogen, length, relaxed length, force on H away from its neighbour:
O1–H16 1.052 0.959 -3.470
C2–H17 1.126 1.093 -1.000
C2–H18 1.083 1.090 0.232
C3–H19 1.042 1.085 1.605
C4–H20 1.067 1.084 0.493
C5–H21 1.062 1.085 0.690
C6–H22 1.040 1.082 1.717
C7–H23 1.175 1.079 -2.339
C8–H24 1.072 1.082 0.425
C11–H25 1.097 1.080 -0.543
C12–H26 1.117 1.081 -1.144
C13–H27 1.101 1.081 -0.762
C14–H28 1.136 1.081 -1.609
C15–H29 1.052 1.081 0.927